**Computed conformers (isolated molecules, atoms numbered as in the SMILES, hydrogens last, ±0.004 eV)**

CCO[C@H](N[C@@H]1CCCN1)[C@H]1C[C@](CC)(C(C)=O)CCN1:

| conformer | shape | relative energy (eV) |
| --- | --- | --- |
| 1 | C1-C2-O3-C4 83°; C2-O3-C4-N5 -144°; O3-C4-N5-C6 74°; C4-N5-C6-C7 -177°; O3-C4-C11-C12 60°; C4 on C11 equatorial; C14 on C13 equatorial; C16 on C13 axial | 0.000 |
| 2 | C1-C2-O3-C4 179°; C2-O3-C4-N5 -127°; O3-C4-N5-C6 53°; C4-N5-C6-C7 52°; O3-C4-C11-C12 -62°; C4 on C11 equatorial; C14 on C13 equatorial; C16 on C13 axial; hydrogen bond N10-H···O3 2.16 Å | 0.014 |
| 3 | C1-C2-O3-C4 -180°; C2-O3-C4-N5 -143°; O3-C4-N5-C6 85°; C4-N5-C6-C7 80°; O3-C4-C11-C12 75°; C4 on C11 equatorial; C14 on C13 equatorial; C16 on C13 axial | 0.019 |
| 4 | C1-C2-O3-C4 158°; C2-O3-C4-N5 -147°; O3-C4-N5-C6 52°; C4-N5-C6-C7 43°; O3-C4-C11-C12 175°; C4 on C11 equatorial; C14 on C13 equatorial; C16 on C13 axial; hydrogen bond N10-H···O3 2.19 Å | 0.076 |
| 5 | C1-C2-O3-C4 85°; C2-O3-C4-N5 -154°; O3-C4-N5-C6 157°; C4-N5-C6-C7 -141°; O3-C4-C11-C12 60°; C4 on C11 equatorial; C14 on C13 equatorial; C16 on C13 axial; hydrogen bond N21-H···N10 2.09 Å | 0.105 |

CCCC[C@H](Br)[C@H]1CO1:

| conformer | shape | relative energy (eV) |
| --- | --- | --- |
| 1 | C1-C2-C3-C4 179°; C2-C3-C4-C5 -180°; C3-C4-C5-Br6 -68°; C4-C5-C7-C8 -146° | 0.000 |
| 2 | C1-C2-C3-C4 -58°; C2-C3-C4-C5 -55°; C3-C4-C5-Br6 -63°; C4-C5-C7-C8 -145° | 0.015 |
| 3 | C1-C2-C3-C4 -179°; C2-C3-C4-C5 179°; C3-C4-C5-Br6 -177°; C4-C5-C7-C8 -154° | 0.017 |
| 4 | C1-C2-C3-C4 -179°; C2-C3-C4-C5 -177°; C3-C4-C5-Br6 66°; C4-C5-C7-C8 -141° | 0.029 |
| 5 | C1-C2-C3-C4 65°; C2-C3-C4-C5 175°; C3-C4-C5-Br6 -177°; C4-C5-C7-C8 -154° | 0.040 |

CCCC[C@H](Br)[C@@H]1CO1:

| conformer | shape | relative energy (eV) |
| --- | --- | --- |
| 1 | C1-C2-C3-C4 -179°; C2-C3-C4-C5 -177°; C3-C4-C5-Br6 -70°; C4-C5-C7-C8 24° | 0.000 |
| 2 | C1-C2-C3-C4 -179°; C2-C3-C4-C5 176°; C3-C4-C5-Br6 -172°; C4-C5-C7-C8 -95° | 0.022 |
| 3 | C1-C2-C3-C4 65°; C2-C3-C4-C5 180°; C3-C4-C5-Br6 -70°; C4-C5-C7-C8 24° | 0.024 |
| 4 | C1-C2-C3-C4 -57°; C2-C3-C4-C5 -54°; C3-C4-C5-Br6 -61°; C4-C5-C7-C8 -92° | 0.025 |
| 5 | C1-C2-C3-C4 175°; C2-C3-C4-C5 64°; C3-C4-C5-Br6 -174°; C4-C5-C7-C8 -95° | 0.039 |

O=C(Oc1ccc[nH]1)[C@]12CCCC[C@H]1CSC2:

| conformer | shape | relative energy (eV) |
| --- | --- | --- |
| 1 | O1-C2-O3-C4 0°; C2-O3-C4-C5 -178°; O1-C2-C9-C10 104°; C2 on C9 equatorial; C17 on C9 axial; C15 on C14 equatorial; hydrogen bond N8-H···O1 2.03 Å | 0.000 |
| 2 | O1-C2-O3-C4 0°; C2-O3-C4-C5 -178°; O1-C2-C9-C10 131°; C2 on C9 axial; C17 on C9 equatorial; C15 on C14 axial; hydrogen bond N8-H···O1 2.04 Å | 0.008 |
| 3 | O1-C2-O3-C4 0°; C2-O3-C4-C5 178°; O1-C2-C9-C10 -86°; C2 on C9 equatorial; C17 on C9 axial; C15 on C14 equatorial; hydrogen bond N8-H···O1 2.03 Å | 0.020 |
| 4 | O1-C2-O3-C4 -1°; C2-O3-C4-C5 -179°; O1-C2-C9-C10 -24°; C2 on C9 axial; C17 on C9 equatorial; C15 on C14 axial; hydrogen bond N8-H···O1 2.03 Å | 0.023 |
| 5 | O1-C2-O3-C4 0°; C2-O3-C4-C5 8°; O1-C2-C9-C10 132°; C2 on C9 axial; C17 on C9 equatorial; C15 on C14 axial | 0.085 |

O=C(Oc1ccc[nH]1)[C@]12CCCC[C@@H]1CSC2:

| conformer | shape | relative energy (eV) |
| --- | --- | --- |
| 1 | O1-C2-O3-C4 0°; C2-O3-C4-C5 -173°; O1-C2-C9-C10 118°; C2 on C9 axial; C17 on C9 equatorial; C15 on C14 equatorial; hydrogen bond N8-H···O1 2.05 Å | 0.000 |
| 2 | O1-C2-O3-C4 0°; C2-O3-C4-C5 175°; O1-C2-C9-C10 -61°; C2 on C9 axial; C17 on C9 equatorial; C15 on C14 equatorial; hydrogen bond N8-H···O1 2.03 Å | 0.040 |
| 3 | O1-C2-O3-C4 -1°; C2-O3-C4-C5 -2°; O1-C2-C9-C10 115°; C2 on C9 axial; C17 on C9 equatorial; C15 on C14 equatorial | 0.080 |

CCC(=C=O)CC(=O)O:

| conformer | shape | relative energy (eV) |
| --- | --- | --- |
| 1 | C1-C2-C3-C4 0°; C2-C3-C6-C7 67°; C3-C6-C7-O8 7°; C6-C7-O9-H17 -179° | 0.000 |
| 2 | C1-C2-C3-C4 118°; C2-C3-C6-C7 -65°; C3-C6-C7-O8 84°; C6-C7-O9-H17 177° | 0.023 |
| 3 | C1-C2-C3-C4 -118°; C2-C3-C6-C7 -84°; C3-C6-C7-O8 -25°; C6-C7-O9-H17 177° | 0.037 |